Calculated acidities (isolated molecules, 298.15 K, machine-learned potential, ±0.018 eV)

C=C(C)CC(=O)CF

| ion formed | atom | deprotonation enthalpy (eV) |
| --- | --- | --- |
| C=C(C)[CH-]C(=O)CF | C | 15.079 |
| C=C(C)CC(=O)[CH-]F | C | 15.696 |

C1=CNC=CN1

| ion formed | atom | deprotonation enthalpy (eV) |
| --- | --- | --- |
| C1=CNC=C[N-]1 | N | 15.880 |

NCCCCBr

| ion formed | atom | deprotonation enthalpy (eV) |
| --- | --- | --- |
| [NH-]CCCCBr | N | 16.817 |

NCC(O)N=O

| ion formed | atom | deprotonation enthalpy (eV) |
| --- | --- | --- |
| NCC([O-])N=O | O | 15.466 |
| [NH-]CC(O)N=O | N | 16.087 |

N#CCCC(=S)OCN

| ion formed | atom | deprotonation enthalpy (eV) |
| --- | --- | --- |
| N#C[CH-]CC(=S)OCN | C | 15.475 |